Calculated reaction energies (gas phase, 298.15 K, machine-learned potential, ±0.6 kcal/mol)

reaction,reaction enthalpy (kcal/mol),Gibbs energy of reaction (kcal/mol)
O=C(O)Cc1cncs1 -> Cc1cncs1 + carbon dioxide (O=C=O),-9.1,-19.9
O=C(O)Cc1cncs1 + chlorine (ClCl) -> O=C(O)Cc1cnc(Cl)s1 + hydrogen chloride (Cl),-27.0,-26.5
O=Cc1cncs1 + chlorine (ClCl) -> O=Cc1cnc(Cl)s1 + hydrogen chloride (Cl),-26.7,-26.2
O=Cc1cncs1 + chlorine (ClCl) -> O=Cc1scnc1Cl + hydrogen chloride (Cl),-27.3,-26.8
O=[N+]([O-])c1ccc(-c2cncs2)cc1 + nitric acid (O[N+](=O)[O-]) -> O=[N+]([O-])c1ccc(-c2scnc2[N+](=O)[O-])cc1 + water (O),-22.7,-21.1
O=[N+]([O-])c1ccc(-c2cncs2)cc1 + nitric acid (O[N+](=O)[O-]) -> O=[N+]([O-])c1ccc(-c2cncs2)c([N+](=O)[O-])c1 + water (O),-21.8,-20.3
OB(O)c1cncs1 + chlorine (ClCl) -> OB(O)c1cnc(Cl)s1 + hydrogen chloride (Cl),-26.9,-26.5
OB(O)c1cncs1 + nitric acid (O[N+](=O)[O-]) -> O=[N+]([O-])c1ncc(B(O)O)s1 + water (O),-23.0,-21.8